## Bond strengths of CN(C)c1cc(S(C)(=O)=O)no1, calculated (gas phase, 298.15 K, from a machine-learned potential, ±2 kJ/mol)

bond: radicals formed; bond dissociation enthalpy (kJ/mol)
C-H: CN(C)c1[c]c(S(C)(=O)=O)no1 + [H]; 515.7
C-N: C[N]C + CS(=O)(=O)c1c[c]on1; 452.2
C-H: [CH2]S(=O)(=O)c1cc(N(C)C)on1 + [H]; 439.3
C-H: [CH2]N(C)c1cc(S(C)(=O)=O)no1 + [H]; 388.2
C-S: CN(C)c1c[c]no1 + C[S](=O)=O; 342.4
C-S: CN(C)c1cc([S](=O)=O)no1 + [CH3]; 311.2
C-N: [CH3] + C[N]c1cc(S(C)(=O)=O)no1; 298.0